Relaxed molecules: calculated positions (Å); atoms in the order of the SMILES, hydrogens last

{"atoms": ["N", "N", "N", "C", "O", "C", "C", "C", "C", "C", "N", "C", "C", "H", "H", "H", "H", "H", "H", "H", "H"],
 "positions": [[3.356, 1.903, -3.095], [2.632, 1.967, -2.239], [1.906, 2.039, -1.224], [0.521, 2.095, -1.563], [0.114, 2.114, -2.697], [-0.341, 2.081, -0.328], [-0.447, 0.673, 0.205], [0.381, 0.224, 1.229], [0.306, -1.083, 1.69], [-0.603, -1.98, 1.128], [-0.726, -3.276, 1.631], [-1.434, -1.534, 0.098], [-1.352, -0.227, -0.356], [0.102, 2.736, 0.421], [-1.318, 2.463, -0.613], [1.1, 0.903, 1.672], [0.952, -1.41, 2.494], [0.105, -3.63, 2.073], [-1.103, -3.941, 0.975], [-2.15, -2.216, -0.343], [-1.999, 0.099, -1.161]]}

Bonds of each atom but hydrogen, with their lengths:
N1: N2 1.123
N2: N1 1.123, N3 1.250
N3: N2 1.250, C4 1.427
C4: N3 1.427, O5 1.205, C6 1.506
O5: C4 1.205
C6: C4 1.506, C7 1.509, H14 1.089, H15 1.087
C7: C6 1.509, C8 1.391, C13 1.394
C8: C7 1.391, C9 1.388, H16 1.084
C9: C8 1.388, C10 1.395, H17 1.082
C10: C9 1.395, N11 1.396, C12 1.397
N11: C10 1.396, H18 1.006, H19 1.007
C12: C10 1.397, C13 1.386, H20 1.083
C13: C7 1.394, C12 1.386, H21 1.083

Double bonds: N1=N2, N2=N3, C4=O5
Aromatic bonds: C7:C8, C7:C13, C8:C9, C9:C10, C10:C12, C12:C13

SMILES: [N-]=[N+]=NC(=O)Cc1ccc(N)cc1

---

{"atoms": ["C", "C", "O", "C", "C", "C", "S", "C", "O", "H", "H", "H", "H", "H", "H", "H", "H", "H", "H"],
 "positions": [[1.058, -1.026, 1.911], [-0.26, -0.85, 1.994], [-1.074, -0.211, 1.111], [-0.455, 0.366, -0.039], [-0.101, -0.686, -1.04], [1.014, -0.695, -1.774], [2.247, 0.552, -1.664], [-1.483, 1.338, -0.591], [-1.816, 2.333, 0.35], [1.548, -1.549, 2.718], [1.66, -0.681, 1.085], [-0.837, -1.22, 2.828], [0.428, 0.928, 0.278], [-0.83, -1.473, -1.187], [1.188, -1.473, -2.503], [3.212, -0.146, -2.268], [-1.064, 1.842, -1.461], [-2.367, 0.776, -0.907], [-2.068, 1.875, 1.156]]}

Bonds of each atom but hydrogen, with their lengths:
C1: C2 1.332, H10 1.079, H11 1.079
C2: C1 1.332, O3 1.360, H12 1.080
O3: C2 1.360, C4 1.428
C4: O3 1.428, C5 1.495, C8 1.519, H13 1.094
C5: C4 1.495, C6 1.335, H14 1.083
C6: C5 1.335, S7 1.757, H15 1.080
S7: C6 1.757, H16 1.335
C8: C4 1.519, O9 1.409, H17 1.089, H18 1.094
O9: C8 1.409, H19 0.961

Double bonds: C1=C2, C5=C6

C4 [C@@H]: H13, C5, C8 clockwise seen from O3
C5=C6 Z: C4 and S7 on the same side

SMILES: C=CO[C@@H](/C=C\S)CO

---

{"atoms": ["C", "C", "O", "O", "C", "N", "C", "C", "F", "F", "F", "H", "H", "H", "H", "H", "H"],
 "positions": [[2.009, 2.369, -0.737], [1.854, 0.934, -1.124], [2.542, 0.315, -1.88], [0.768, 0.388, -0.471], [0.48, -0.938, -0.719], [-0.485, -1.519, -0.163], [-1.294, -0.744, 0.753], [-2.392, -1.615, 1.311], [-3.152, -0.899, 2.154], [-3.193, -2.086, 0.355], [-1.913, -2.656, 1.989], [2.134, 2.442, 0.341], [1.107, 2.916, -1.003], [2.87, 2.788, -1.245], [1.14, -1.429, -1.417], [-0.711, -0.371, 1.595], [-1.766, 0.107, 0.261]]}

Bonds of each atom but hydrogen, with their lengths:
C1: C2 1.494, H12 1.088, H13 1.088, H14 1.084
C2: C1 1.494, O3 1.195, O4 1.380
O3: C2 1.195
O4: C2 1.380, C5 1.379
C5: O4 1.379, N6 1.256, H15 1.079
N6: C5 1.256, C7 1.447
C7: N6 1.447, C8 1.509, H16 1.090, H17 1.090
C8: C7 1.509, F9 1.342, F10 1.333, F11 1.331
F9: C8 1.342
F10: C8 1.333
F11: C8 1.331

Double bonds: C2=O3, C5=N6

C5=N6 Z: O4 and C7 on the same side

SMILES: CC(=O)O/C=N\CC(F)(F)F

---

{"atoms": ["N", "C", "O", "C", "C", "C", "C", "Si", "H", "H", "H", "H", "H", "H", "H", "H", "H"],
 "positions": [[-1.235, 1.669, 0.742], [-0.374, 1.631, 1.789], [-0.347, 2.484, 2.653], [0.603, 0.462, 1.791], [0.09, -0.791, 1.138], [0.519, -1.232, -0.018], [0.914, -1.622, -1.204], [0.054, -0.989, -2.723], [-1.238, 0.952, 0.042], [-1.866, 2.446, 0.671], [1.505, 0.805, 1.283], [0.861, 0.284, 2.833], [-0.687, -1.349, 1.649], [1.748, -2.314, -1.274], [-0.998, -0.05, -2.287], [-0.557, -2.098, -3.482], [1.007, -0.289, -3.606]]}

Bonds of each atom but hydrogen, with their lengths:
N1: C2 1.356, H9 1.002, H10 1.003
C2: N1 1.356, O3 1.214, C4 1.524
O3: C2 1.214
C4: C2 1.524, C5 1.503, H11 1.091, H12 1.088
C5: C4 1.503, C6 1.310, H13 1.085
C6: C5 1.310, C7 1.309
C7: C6 1.309, Si8 1.857, H14 1.086
Si8: C7 1.857, H15 1.476, H16 1.476, H17 1.476

Double bonds: C2=O3, C5=C6, C6=C7

SMILES: NC(=O)CC=C=C[SiH3]

---

{"atoms": ["C", "C", "C", "C", "O", "C", "C", "C", "C", "C", "O", "H", "H", "H", "H", "H", "H", "H", "H", "H", "H"],
 "positions": [[0.967, -3.422, -2.551], [1.28, -2.299, -2.246], [1.633, -0.943, -1.833], [1.053, -0.621, -0.466], [1.441, 0.699, -0.148], [0.976, 1.114, 1.124], [-0.502, 1.226, 1.209], [-1.45, 0.508, 1.865], [-2.711, 1.095, 1.526], [-2.427, 2.121, 0.689], [-1.088, 2.22, 0.484], [0.699, -4.409, -2.834], [1.254, -0.222, -2.557], [2.716, -0.833, -1.798], [-0.036, -0.713, -0.487], [1.438, -1.322, 0.284], [1.439, 2.082, 1.3], [1.311, 0.417, 1.899], [-1.27, -0.336, 2.507], [-3.689, 0.794, 1.857], [-3.035, 2.844, 0.177]]}

Bonds of each atom but hydrogen, with their lengths:
C1: C2 1.205, H12 1.061
C2: C1 1.205, C3 1.461
C3: C2 1.461, C4 1.519, H13 1.090, H14 1.089
C4: C3 1.519, O5 1.412, H15 1.093, H16 1.096
O5: C4 1.412, C6 1.416
C6: O5 1.416, C7 1.485, H17 1.087, H18 1.095
C7: C6 1.485, C8 1.358, O11 1.363
C8: C7 1.358, C9 1.432, H19 1.076
C9: C8 1.432, C10 1.354, H20 1.075
C10: C9 1.354, O11 1.358, H21 1.074
O11: C7 1.363, C10 1.358

Triple bond: C1#C2
Aromatic bonds: C7:C8, C7:O11, C8:C9, C9:C10, C10:O11

SMILES: C#CCCOCc1ccco1

---

{"atoms": ["C", "C", "N", "O", "C", "C", "C", "C", "C", "F", "C", "C", "H", "H", "H", "H", "H", "H", "H", "H", "H", "H", "H", "H"],
 "positions": [[1.653, -0.655, -2.649], [1.134, -0.528, -1.233], [0.884, -1.848, -0.7], [2.154, 0.181, -0.524], [-0.175, 0.279, -1.212], [-0.726, 0.482, 0.172], [-0.316, 1.565, 0.953], [-0.784, 1.738, 2.252], [-1.676, 0.811, 2.758], [-2.139, 0.97, 4.009], [-2.115, -0.271, 2.017], [-1.633, -0.427, 0.723], [2.574, -1.235, -2.651], [0.918, -1.157, -3.274], [1.868, 0.33, -3.057], [0.544, -1.793, 0.252], [1.749, -2.372, -0.684], [1.853, 0.3, 0.38], [-0.904, -0.246, -1.829], [0.032, 1.244, -1.673], [0.371, 2.29, 0.536], [-0.476, 2.574, 2.86], [-2.82, -0.965, 2.448], [-1.97, -1.265, 0.126]]}

Bonds of each atom but hydrogen, with their lengths:
C1: C2 1.513, H13 1.088, H14 1.088, H15 1.088
C2: C1 1.513, N3 1.445, O4 1.430, C5 1.538
N3: C2 1.445, H16 1.012, H17 1.011
O4: C2 1.430, H18 0.960
C5: C2 1.538, C6 1.503, H19 1.090, H20 1.089
C6: C5 1.503, C7 1.397, C12 1.397
C7: C6 1.397, C8 1.392, H21 1.082
C8: C7 1.392, C9 1.382, H22 1.079
C9: C8 1.382, F10 1.343, C11 1.383
F10: C9 1.343
C11: C9 1.383, C12 1.390, H23 1.079
C12: C6 1.397, C11 1.390, H24 1.083

Aromatic bonds: C6:C7, C6:C12, C7:C8, C8:C9, C9:C11, C11:C12

SMILES: C[C@@](N)(O)Cc1ccc(F)cc1